# Calculated conformers (isolated molecules, atoms numbered as in the SMILES, hydrogens last, from a machine-learned potential, ±0.4 kJ/mol)

## C[C@H]1C[C@H](NCO)N(C(=O)O)[C@@H](C(=O)CBr)CN1

{"conformer": "1", "shape": "C3-C4-N5-C6 148°; C4-N5-C6-O7 -67°; N5-C6-O7-H29 169°; C4-N8-C9-O10 -12°; N8-C9-O11-H30 179°", "relative_energy_kj_per_mol": 0.0}
{"conformer": "2", "shape": "C3-C4-N5-C6 160°; C4-N5-C6-O7 177°; N5-C6-O7-H29 -68°; C4-N8-C9-O10 -159°; N8-C9-O11-H30 10°; hydrogen bond O11-H···N5 1.73 Å", "relative_energy_kj_per_mol": 0.1}
{"conformer": "3", "shape": "C3-C4-N5-C6 147°; C4-N5-C6-O7 -67°; N5-C6-O7-H29 171°; C4-N8-C9-O10 -10°; N8-C9-O11-H30 179°", "relative_energy_kj_per_mol": 0.9}
{"conformer": "4", "shape": "C3-C4-N5-C6 65°; C4-N5-C6-O7 54°; N5-C6-O7-H29 -179°; C4-N8-C9-O10 173°; N8-C9-O11-H30 -178°", "relative_energy_kj_per_mol": 12.2}
{"conformer": "5", "shape": "C3-C4-N5-C6 145°; C4-N5-C6-O7 60°; N5-C6-O7-H29 43°; C4-N8-C9-O10 -7°; N8-C9-O11-H30 177°; hydrogen bond O7-H···O14 1.99 Å", "relative_energy_kj_per_mol": 12.2}

## C[C@H]1C[C@@H](NCO)N(C(=O)O)[C@@H](C(=O)CBr)CN1

{"conformer": "1", "shape": "C3-C4-N5-C6 -177°; C4-N5-C6-O7 168°; N5-C6-O7-H29 -51°; C4-N8-C9-O10 170°; N8-C9-O11-H30 -178°", "relative_energy_kj_per_mol": 0.0}
{"conformer": "2", "shape": "C3-C4-N5-C6 -145°; C4-N5-C6-O7 -79°; N5-C6-O7-H29 83°; C4-N8-C9-O10 5°; N8-C9-O11-H30 -177°; hydrogen bond O7-H···O10 1.95 Å", "relative_energy_kj_per_mol": 5.8}
{"conformer": "3", "shape": "C3-C4-N5-C6 -180°; C4-N5-C6-O7 -67°; N5-C6-O7-H29 -42°; C4-N8-C9-O10 -3°; N8-C9-O11-H30 -177°; hydrogen bond N5-H···O14 2.29 Å; hydrogen bond O7-H···O14 2.28 Å", "relative_energy_kj_per_mol": 6.9}
{"conformer": "4", "shape": "C3-C4-N5-C6 -45°; C4-N5-C6-O7 -56°; N5-C6-O7-H29 -178°; C4-N8-C9-O10 0°; N8-C9-O11-H30 -179°", "relative_energy_kj_per_mol": 21.9}
{"conformer": "5", "shape": "C3-C4-N5-C6 -94°; C4-N5-C6-O7 78°; N5-C6-O7-H29 -167°; C4-N8-C9-O10 -173°; N8-C9-O11-H30 -179°", "relative_energy_kj_per_mol": 23.2}